Calculated forces (±9 meV/Å), one bond to hydrogen stretched or pressed. Atoms in the order of the SMILES, hydrogens last

molecule               bond    relaxed length (Å)  length (Å)  force on H, away from its neighbour (meV/Å)  energy above the relaxed shape (meV)
C/C=C/C=N              C4–H11  1.089               1.199       -2628                                        158
C=C(C)Cc1cccc(CC#N)c1  C4–H20  1.093               0.961       6282                                         362